# Conformers (calculated, isolated molecules, atoms numbered as in the SMILES, hydrogens last, ±0.4 kJ/mol)

## CSc1ccc(NC(=O)c2nnc[nH]2)nn1

conformer  shape                                                                                                     ΔE (kJ/mol)
1          C1-S2-C3-C4 -180°; C5-C6-N7-C8 0°; C6-N7-C8-O9 0°; N7-C8-C10-N11 0°                                       0.0
2          C1-S2-C3-C4 -179°; C5-C6-N7-C8 -180°; C6-N7-C8-O9 -1°; N7-C8-C10-N11 0°; hydrogen bond N7-H···N11 2.26 Å  30.2

## CSc1ccc(NC(=O)c2nnno2)c(C(N)N)c1

conformer  shape                                                                                                                        ΔE (kJ/mol)
1          C1-S2-C3-C4 0°; C5-C6-N7-C8 23°; C6-N7-C8-O9 0°; N7-C8-C10-N11 -2°; C6-C15-C16-N17 177°; hydrogen bond N7-H···N18 1.94 Å     0.0
2          C1-S2-C3-C4 -179°; C5-C6-N7-C8 23°; C6-N7-C8-O9 0°; N7-C8-C10-N11 -4°; C6-C15-C16-N17 177°; hydrogen bond N7-H···N18 1.95 Å  0.8
3          C1-S2-C3-C4 -69°; C5-C6-N7-C8 -17°; C6-N7-C8-O9 -1°; N7-C8-C10-N11 2°; C6-C15-C16-N17 -70°; hydrogen bond N7-H···N18 1.92 Å  1.8
4          C1-S2-C3-C4 -112°; C5-C6-N7-C8 16°; C6-N7-C8-O9 1°; N7-C8-C10-N11 -9°; C6-C15-C16-N17 -51°; hydrogen bond N7-H···N17 1.93 Å  2.3
5          C1-S2-C3-C4 -179°; C5-C6-N7-C8 -16°; C6-N7-C8-O9 0°; N7-C8-C10-N11 1°; C6-C15-C16-N17 -65°; hydrogen bond N7-H···N18 1.97 Å  7.1

## CSc1ccc(NC(C)=O)c2c(NN)ncnc12

conformer  shape                                                                                                                               ΔE (kJ/mol)
1          C1-S2-C3-C4 -119°; C5-C6-N7-C8 -12°; C6-N7-C8-C9 173°; C11-C12-N13-N14 -171°; C12-N13-N14-H29 -92°                                  0.0
2          C1-S2-C3-C4 -120°; C5-C6-N7-C8 -16°; C6-N7-C8-C9 178°; C11-C12-N13-N14 -171°; C12-N13-N14-H29 19°                                   0.4
3          C1-S2-C3-C4 122°; C5-C6-N7-C8 101°; C6-N7-C8-C9 -165°; C11-C12-N13-N14 173°; C12-N13-N14-H29 88°; hydrogen bond N13-H···O10 1.90 Å  8.4
4          C1-S2-C3-C4 -117°; C5-C6-N7-C8 -2°; C6-N7-C8-C9 173°; C11-C12-N13-N14 -69°; C12-N13-N14-H29 82°                                     10.3

## CSc1ccc(NN)c(N(C)c2ccnnc2)c1

conformer  shape                                                                                           ΔE (kJ/mol)
1          C1-S2-C3-C4 -102°; C5-C6-N7-N8 21°; C6-N7-N8-H25 92°; C6-C9-N10-C11 -80°; C9-N10-C12-C13 153°   0.0
2          C1-S2-C3-C4 -87°; C5-C6-N7-N8 -21°; C6-N7-N8-H25 149°; C6-C9-N10-C11 81°; C9-N10-C12-C13 -154°  2.1
3          C1-S2-C3-C4 91°; C5-C6-N7-N8 22°; C6-N7-N8-H25 95°; C6-C9-N10-C11 124°; C9-N10-C12-C13 -164°    3.1
4          C1-S2-C3-C4 -1°; C5-C6-N7-N8 23°; C6-N7-N8-H25 94°; C6-C9-N10-C11 124°; C9-N10-C12-C13 -165°    4.5

## CSc1ccc(NN)cc1S(=O)(=O)[C@@H]1CCc2ncccc2C1

conformer  shape                                                                                              ΔE (kJ/mol)
1          C1-S2-C3-C4 95°; C5-C6-N7-N8 -161°; C6-N7-N8-H30 36°; C9-C10-S11-O12 -128°; C10-S11-C14-C15 -61°   0.0
2          C1-S2-C3-C4 -96°; C5-C6-N7-N8 22°; C6-N7-N8-H30 37°; C9-C10-S11-O12 129°; C10-S11-C14-C15 179°     1.6
3          C1-S2-C3-C4 -96°; C5-C6-N7-N8 21°; C6-N7-N8-H30 94°; C9-C10-S11-O12 128°; C10-S11-C14-C15 176°     2.6
4          C1-S2-C3-C4 -96°; C5-C6-N7-N8 -161°; C6-N7-N8-H30 -81°; C9-C10-S11-O12 128°; C10-S11-C14-C15 175°  9.5
5          C1-S2-C3-C4 66°; C5-C6-N7-N8 -23°; C6-N7-N8-H30 82°; C9-C10-S11-O12 -3°; C10-S11-C14-C15 177°      10.9

## CSc1ccc(NO)c(C(=O)c2ncnn2CN)c1Br

conformer  shape                                                                                                                            ΔE (kJ/mol)
1          C1-S2-C3-C4 107°; C5-C6-N7-O8 6°; C6-N7-O8-H27 -121°; C6-C9-C10-O11 -107°; C9-C10-C12-N13 -22°; hydrogen bond N7-H···N13 2.13 Å  0.0
2          C1-S2-C3-C4 104°; C5-C6-N7-O8 -6°; C6-N7-O8-H27 120°; C6-C9-C10-O11 106°; C9-C10-C12-N13 25°; hydrogen bond N7-H···N13 2.13 Å    0.2
3          C1-S2-C3-C4 107°; C5-C6-N7-O8 4°; C6-N7-O8-H27 -121°; C6-C9-C10-O11 -111°; C9-C10-C12-N13 -12°; hydrogen bond N7-H···N13 2.16 Å  1.6
4          C1-S2-C3-C4 108°; C5-C6-N7-O8 16°; C6-N7-O8-H27 -120°; C6-C9-C10-O11 57°; C9-C10-C12-N13 16°; hydrogen bond N7-H···O11 2.24 Å    9.4